## Computed geometry and vibrations (isolated molecules, Å, at the energy minimum)

### C[Si](C)(C)[C@@H]1S[C@@]2(C=O)CCC[C@@H]2N1C(F)F, C11H19F2NOSSi

Harmonic vibrations (cm^-1): 30, 45, 64, 82, 91, 104, 129, 139, 149, 159, 173, 176, 192, 201, 216, 227, 232, 243, 282, 300, 308, 353, 367, 459, 504, 520, 551, 586, 596, 625, 677, 684, 699, 710, 730, 762, 773, 783, 804, 813, 864, 866, 869, 886, 898, 905, 968, 999, 1021, 1023, 1042, 1071, 1102, 1142, 1174, 1181, 1193, 1216, 1234, 1265, 1286, 1288, 1290, 1293, 1297, 1306, 1325, 1336, 1359, 1381, 1405, 1417, 1450, 1457, 1463, 1463, 1468, 1477, 1481, 1487, 1501, 1520, 1761, 2974, 2980, 2991, 3025, 3029, 3030, 3068, 3076, 3083, 3105, 3109, 3110, 3112, 3118, 3122, 3125, 3137, 3150, 3164
Zero-point energy: 762.5 kJ/mol
Entropy at 298.15 K (vibrations below 60 cm^-1 counted as 60): 598.7 J/(mol K)
Rotational constants (GHz): 0.531, 0.336, 0.257

36
C11H19F2NOSSi
C -0.190 0.296 -2.219
Si 1.989 -1.402 -0.157
F 0.215 1.540 -2.647
H 1.768 -2.200 -2.520
C -2.999 2.338 0.756
C 2.570 -1.816 -1.888
C -1.099 1.282 -0.209
H 0.522 -0.424 -2.608
H -2.271 1.983 2.816
H -1.221 3.037 1.853
F -1.396 0.095 -2.793
H -3.126 3.388 0.504
H -1.508 -1.193 0.985
H 3.332 -2.596 -1.831
N -0.309 0.216 -0.819
C -1.110 0.973 1.278
C -2.572 1.514 -0.496
H 4.101 -0.302 0.526
C -1.840 -0.328 1.578
H -3.105 0.564 -0.547
H 1.464 -3.723 0.458
C 3.482 -1.109 0.921
C -1.873 2.167 1.823
H 0.016 -2.890 -0.106
H 3.199 -0.850 1.941
H -3.948 1.975 1.143
H -0.570 2.238 -0.327
S 0.638 0.652 1.639
C 1.009 0.232 -0.135
H 0.624 -2.598 1.528
H 1.615 1.069 -0.507
H 4.099 -2.008 0.963
H 3.020 -0.957 -2.387
C 0.920 -2.778 0.495
H -2.744 2.044 -1.429
O -2.700 -0.430 2.419

### C[Si](C)(C)[C@@H]1S[C@@]2(C=O)CCC[C@H]2N1C(F)F, C11H19F2NOSSi

Harmonic vibrations (cm^-1): 37, 43, 55, 75, 82, 96, 114, 128, 134, 150, 156, 166, 182, 206, 212, 222, 250, 256, 296, 312, 347, 363, 369, 451, 490, 514, 550, 604, 634, 641, 666, 687, 689, 710, 714, 738, 770, 783, 812, 844, 856, 868, 870, 875, 905, 930, 952, 1000, 1006, 1021, 1038, 1069, 1116, 1125, 1144, 1158, 1194, 1214, 1216, 1250, 1261, 1295, 1298, 1306, 1314, 1328, 1337, 1348, 1358, 1370, 1410, 1418, 1448, 1456, 1457, 1458, 1468, 1470, 1475, 1485, 1498, 1512, 1765, 2973, 3008, 3029, 3030, 3033, 3044, 3050, 3062, 3071, 3110, 3112, 3113, 3113, 3116, 3117, 3118, 3124, 3132, 3156
Zero-point energy: 762.0 kJ/mol
Entropy at 298.15 K (vibrations below 60 cm^-1 counted as 60): 603.6 J/(mol K)
Rotational constants (GHz): 0.572, 0.300, 0.271

36
C11H19F2NOSSi
F -1.372 -1.273 1.944
O 3.007 -1.810 2.650
H -3.084 -2.338 -2.078
H 3.085 0.557 -0.293
H 3.937 -0.312 0.993
C -0.709 -0.644 -3.413
H -1.663 -2.800 -1.138
Si -1.581 -0.421 -1.782
H -3.319 1.175 -0.951
H -2.465 -0.084 0.780
H 0.360 0.863 -1.065
C 2.942 1.554 1.616
H 0.475 0.414 2.604
C 3.062 0.291 0.764
H 3.151 1.320 2.661
C -2.407 -2.016 -1.285
C 1.773 -0.480 1.062
H -2.988 -1.940 -0.366
H 3.625 2.342 1.306
H -0.192 0.269 -3.713
F -1.911 0.743 2.509
H 1.106 2.659 2.159
H -3.550 0.780 -2.651
H 0.028 -1.445 -3.363
H 1.315 2.336 0.438
C 1.949 -1.530 2.143
C -0.197 0.064 -0.564
S 1.009 -1.316 -0.358
C 1.476 1.931 1.440
H -1.425 -0.894 -4.197
H -2.289 1.915 -2.171
C -1.599 -0.017 1.432
C -2.796 0.991 -1.890
H 1.012 -2.024 2.448
C 0.731 0.600 1.560
N -0.497 0.540 0.770